Conformers (calculated, gas phase, atoms numbered as in the SMILES, hydrogens last, from a machine-learned potential, ±0.1 kcal/mol)

O=C[C@H](F)C[N+](=O)[O-]

| conformer | shape | relative energy (kcal/mol) |
| --- | --- | --- |
| 1 | O1-C2-C3-F4 -179°; C2-C3-C5-N6 62°; C3-C5-N6-O7 -24° | 0.00 |
| 2 | O1-C2-C3-F4 164°; C2-C3-C5-N6 -168°; C3-C5-N6-O7 41° | 0.62 |
| 3 | O1-C2-C3-F4 137°; C2-C3-C5-N6 -73°; C3-C5-N6-O7 156° | 2.23 |

CC(C)[C@H](Cl)CC#N

| conformer | shape | relative energy (kcal/mol) |
| --- | --- | --- |
| 1 | C1-C2-C4-Cl5 -63°; C2-C4-C6-C7 -57° | 0.00 |
| 2 | C1-C2-C4-Cl5 176°; C2-C4-C6-C7 52° | 0.74 |
| 3 | C1-C2-C4-Cl5 -62°; C2-C4-C6-C7 -169° | 1.16 |
| 4 | C1-C2-C4-Cl5 68°; C2-C4-C6-C7 -170° | 1.58 |
| 5 | C1-C2-C4-Cl5 174°; C2-C4-C6-C7 -82° | 1.84 |

CN(C)c1cc(O)ccn1

| conformer | shape | relative energy (kcal/mol) |
| --- | --- | --- |
| 1 | C1-N2-C4-C5 164°; C5-C6-O7-H18 -179° | 0.00 |
| 2 | C1-N2-C4-C5 -15°; C5-C6-O7-H18 0° | 0.22 |